## Calculated geometry (isolated molecules, Å, at the energy minimum)

42
C13H18B2N2O6S
C -0.65 -2.01 1.71
H -0.48 -5.51 -2.40
C -1.51 0.62 -1.57
H 2.13 2.67 -1.38
H 2.13 2.81 2.76
S 1.78 -2.73 -2.13
O 1.57 2.13 -0.80
C -1.81 1.79 -0.65
H -2.37 0.40 -2.19
H 2.34 -1.83 0.53
H -0.79 0.70 1.77
H -2.11 2.67 -1.22
C -0.59 2.16 0.24
H -0.76 4.78 0.15
H 3.09 0.75 2.32
C -1.14 -0.60 -0.74
O 0.25 3.87 -1.24
H -0.94 -1.47 -1.37
C 1.43 -2.42 0.64
B -1.17 3.26 1.26
H -0.69 0.87 -2.25
H 1.58 -3.10 1.47
C 0.28 -4.26 -0.74
O -1.18 4.59 1.00
O 2.33 0.42 1.85
H 0.97 -0.26 -0.50
C 0.42 2.82 -0.66
N 0.37 -1.49 1.02
C 0.09 -0.34 0.14
C -0.04 0.93 0.99
C 1.13 -3.20 -0.61
H -2.64 1.52 0.01
H -0.25 -4.69 0.09
B 1.29 1.31 1.75
O 1.34 2.57 2.28
H 1.00 -4.07 -4.02
C 0.90 -3.95 -2.95
N -1.52 -2.45 2.34
C 0.15 -4.69 -2.09
H -2.17 3.50 2.89
O -1.79 2.78 2.38
H -1.98 -0.86 -0.09

Structure: N#CN(Cc1cccs1)[C@H]1CCC[C@](B(O)O)(C(=O)O)[C@@H]1B(O)O

42
C13H18B2N2O6S
H -0.50 1.08 -3.19
H 0.72 2.82 -1.69
S 2.93 0.04 -2.28
B -0.33 1.64 1.58
H 0.99 0.02 0.10
H -1.93 -1.48 2.18
C 1.55 2.12 -1.75
H -3.83 -0.70 0.91
C 2.83 2.34 -1.17
C 0.08 -0.54 0.33
O -1.41 2.43 1.35
O 0.89 2.22 1.70
H -1.04 0.80 -0.94
C 3.68 1.29 -1.37
C -0.51 0.04 1.66
H 1.57 1.57 1.90
C 0.24 0.29 -3.00
C -1.96 -0.42 1.91
N -0.33 -0.73 -2.11
H -3.04 0.81 0.51
C -2.27 -0.89 -0.55
H -2.92 -0.73 -1.41
B 0.52 -2.06 0.44
C -2.86 -0.25 0.69
H 4.70 1.19 -1.05
C 0.41 -0.37 2.77
H -1.16 3.36 1.34
C 1.45 0.92 -2.38
N -1.27 -2.76 -3.24
H 0.28 -3.76 1.33
C -0.90 -0.28 -0.83
O 1.63 -0.34 2.68
H 3.10 3.23 -0.62
O 1.51 -2.60 -0.33
O -0.20 -0.72 3.91
H -2.17 -1.97 -0.42
O -0.09 -2.88 1.35
C -0.85 -1.80 -2.71
H -2.37 0.12 2.76
H 1.90 -1.96 -0.94
H 0.48 -0.19 -3.94
H 0.51 -0.93 4.54

Structure: N#CN(Cc1cccs1)[C@H]1CCC[C@@](B(O)O)(C(=O)O)[C@H]1B(O)O

24
C10H9N3O2
H 2.55 -1.67 0.08
H -1.97 1.30 -2.55
C -2.64 3.57 -1.32
N 0.71 -3.49 0.47
H 1.14 -3.24 1.35
N -3.36 4.39 -1.72
H 2.05 -1.33 3.24
O 1.97 -1.48 2.29
C -1.48 1.43 -1.59
C 1.59 -1.37 -0.33
O 0.10 -2.78 -1.59
C 0.72 -2.61 -0.56
N 1.10 -0.44 1.90
C -0.60 0.47 -1.12
H 0.08 -4.26 0.42
C 0.01 0.63 0.12
C -1.12 2.74 0.41
C -1.74 2.57 -0.83
C 0.93 -0.41 0.63
C -0.25 1.77 0.88
H -1.32 3.63 0.99
H 0.23 1.90 1.84
H 1.73 -0.89 -1.29
H -0.43 -0.42 -1.71

Structure: N#Cc1ccc(/C(CC(N)=O)=N/O)cc1

21
C7H12O2
C 0.29 0.13 -1.31
H 1.56 1.08 0.97
H 1.28 -1.19 2.08
C 0.24 -0.90 2.27
C 0.49 1.24 0.82
C -0.46 -0.06 -2.62
H 0.88 2.23 -1.10
O -0.57 -2.03 2.50
H 0.18 2.05 1.47
C 0.20 1.51 -0.66
H -0.81 1.90 -0.77
C -0.27 -0.06 1.11
H -0.40 -1.10 -2.95
C -0.19 -0.81 -0.21
H 0.23 -0.31 3.19
H -0.05 0.58 -3.40
H -1.51 0.19 -2.49
H -1.33 0.16 1.27
H -0.66 -2.48 1.66
H 1.34 -0.13 -1.46
O -0.43 -1.99 -0.36

Structure: C[C@H]1CC[C@H](CO)C1=O

15
C5H6N2O2
C -0.64 -0.18 0.42
N -0.10 -0.04 1.65
H 1.61 -0.47 -2.76
H 0.85 0.20 1.86
H -3.02 -0.78 2.53
C -1.96 -0.51 0.57
C 1.77 0.47 -2.24
O 2.00 0.52 0.16
C -2.13 -0.55 1.97
C 1.32 0.34 -0.82
H 2.82 0.74 -2.26
H 1.18 1.23 -2.74
N -1.01 -0.27 2.62
O 0.01 -0.01 -0.77
H -2.68 -0.69 -0.21

Structure: CC(=O)Oc1ccn[nH]1

17
C7H8OS
H -0.10 -1.74 -0.58
H -1.50 0.70 0.77
H 2.03 0.02 3.05
O 1.56 1.98 -1.80
H 1.64 0.99 1.62
H 2.88 -0.28 1.52
S 0.64 -1.20 1.58
H 1.57 -1.16 -0.64
H -3.79 -1.52 -1.98
C 0.06 0.38 -0.63
C 0.58 -0.97 -0.22
C 1.93 0.00 1.97
C -2.33 -0.12 -0.97
C -1.36 0.77 -0.31
C 0.85 1.23 -1.25
H -1.55 1.80 -0.60
C -3.10 -0.87 -1.51

Structure: C#CCC(=C=O)CSC